## Geometry and vibrations, computed (gas phase, Å, at the energy minimum)

### CO/C(CO)=N\CC#N, C5H8N2O2

Harmonic vibrations (cm^-1): 40, 63, 100, 145, 191, 210, 245, 268, 346, 362, 431, 514, 541, 598, 698, 805, 928, 1007, 1036, 1084, 1123, 1147, 1179, 1201, 1279, 1284, 1293, 1345, 1368, 1487, 1488, 1498, 1504, 1514, 1516, 1738, 2297, 3014, 3044, 3055, 3057, 3127, 3136, 3176, 3688
Zero-point energy: 3.668 eV
Entropy at 298.15 K (vibrations below 60 cm^-1 counted as 60): 412.2 J/(mol K)
Rotational constants (GHz): 2.263, 1.171, 0.880

17
CO/C(CO)=N\CC#N
C 1.240 -1.545 -0.901
O 0.104 -0.992 -0.234
C -0.061 0.339 -0.215
C 0.871 1.227 -0.999
O 0.513 2.570 -0.872
N -0.999 0.883 0.445
C -1.878 -0.001 1.197
C -1.192 -0.623 2.337
N -0.647 -1.102 3.237
H 1.151 -2.618 -0.780
H 2.164 -1.203 -0.440
H 1.233 -1.296 -1.960
H 0.844 0.927 -2.051
H 1.894 1.070 -0.642
H -0.247 2.581 -0.273
H -2.279 -0.800 0.571
H -2.710 0.584 1.581

### CO/C(CO)=N/CC(N)=O, C5H10N2O3

Harmonic vibrations (cm^-1): 30, 80, 98, 153, 195, 207, 235, 247, 295, 316, 375, 447, 468, 542, 553, 616, 673, 758, 782, 830, 890, 1008, 1012, 1037, 1105, 1124, 1161, 1185, 1228, 1247, 1264, 1283, 1343, 1417, 1428, 1478, 1486, 1491, 1491, 1509, 1510, 1632, 1731, 1751, 3023, 3056, 3060, 3096, 3113, 3134, 3167, 3590, 3608, 3750
Zero-point energy: 4.483 eV
Entropy at 298.15 K (vibrations below 60 cm^-1 counted as 60): 426.3 J/(mol K)
Rotational constants (GHz): 1.918, 0.942, 0.715

20
CO/C(CO)=N/CC(N)=O
C -1.176 2.301 1.446
O 0.007 1.555 1.717
C 0.153 0.400 1.035
C 1.462 -0.218 1.493
O 1.838 -1.411 0.873
N -0.739 0.048 0.206
C -0.641 -1.178 -0.564
C 0.210 -0.942 -1.803
N -0.444 -0.961 -2.982
O 1.416 -0.747 -1.737
H -1.113 3.178 2.081
H -1.215 2.587 0.397
H -2.061 1.716 1.683
H 1.359 -0.416 2.559
H 2.220 0.564 1.387
H 1.943 -1.222 -0.075
H -1.651 -1.456 -0.861
H -0.198 -2.006 -0.014
H -1.441 -1.032 -3.022
H 0.072 -0.759 -3.819

### CO/C(CO)=N/C[C@H]1CO1, C6H11NO3

Harmonic vibrations (cm^-1): 56, 72, 110, 136, 182, 197, 249, 306, 319, 339, 390, 459, 574, 633, 641, 742, 775, 843, 859, 945, 960, 1005, 1048, 1083, 1090, 1121, 1140, 1163, 1183, 1188, 1227, 1233, 1278, 1300, 1342, 1378, 1393, 1438, 1472, 1485, 1491, 1495, 1506, 1527, 1528, 1720, 3017, 3042, 3056, 3072, 3129, 3130, 3133, 3143, 3170, 3233, 3681
Zero-point energy: 4.800 eV
Entropy at 298.15 K (vibrations below 60 cm^-1 counted as 60): 419.6 J/(mol K)
Rotational constants (GHz): 1.851, 1.028, 0.843

21
CO/C(CO)=N/C[C@H]1CO1
C 2.176 0.595 -1.800
O 0.820 0.264 -2.084
C 0.137 -0.327 -1.089
C -1.306 -0.528 -1.493
O -2.086 0.601 -1.165
N 0.712 -0.593 0.013
C -0.024 -1.227 1.083
C -0.564 -0.243 2.090
C -0.157 1.158 2.118
O -1.438 0.776 1.585
H 2.560 1.043 -2.709
H 2.742 -0.297 -1.537
H 2.232 1.299 -0.972
H -1.702 -1.438 -1.036
H -1.347 -0.640 -2.572
H -1.979 0.762 -0.216
H -0.859 -1.845 0.740
H 0.664 -1.886 1.615
H -0.924 -0.689 3.010
H 0.550 1.502 1.376
H -0.211 1.713 3.044